Bond strengths, computed (gas phase, 298.15 K, machine-learned potential, ±0.5 kcal/mol)

CCC1CCC([N+](=O)[O-])CC1:

bond	radicals formed	bond dissociation enthalpy (kcal/mol)
C-C	methyl radical, [CH3] + [CH2]C1CCC([N+](=O)[O-])CC1	89.4
C-C	ethyl radical, [CH2]C + O=[N+]([O-])C1CC[CH]CC1	88.3
C-H	[CH2]CC1CCC([N+](=O)[O-])CC1 + hydrogen atom, [H]	101.0
C-H	C[CH]C1CCC([N+](=O)[O-])CC1 + hydrogen atom, [H]	98.8
C-H	CC[C]1CCC([N+](=O)[O-])CC1 + hydrogen atom, [H]	97.7
C-H	CCC1[CH]CC([N+](=O)[O-])CC1 + hydrogen atom, [H]	99.2
C-H	CCC1C[CH]C([N+](=O)[O-])CC1 + hydrogen atom, [H]	100.5
C-H	CCC1CC[C]([N+](=O)[O-])CC1 + hydrogen atom, [H]	94.4
C-N	CCC1CC[CH]CC1 + O=[N+][O-]	63.4

CS(=O)(=O)c1cocc1CO:

bond	radicals formed	bond dissociation enthalpy (kcal/mol)
C-S	methyl radical, [CH3] + O=[S](=O)c1cocc1CO	73.9
C-S	C[S](=O)=O + OCc1[c]coc1	92.3
C-C	CS(=O)(=O)c1[c]coc1 + [CH2]O	111.2
C-O	[CH2]c1cocc1S(C)(=O)=O + hydroxyl radical, [OH]	85.0
C-H	[CH2]S(=O)(=O)c1cocc1CO + hydrogen atom, [H]	104.4
C-H	CS(=O)(=O)c1[c]occ1CO + hydrogen atom, [H]	121.6
C-H	CS(=O)(=O)c1co[c]c1CO + hydrogen atom, [H]	120.8
C-H	CS(=O)(=O)c1cocc1[CH]O + hydrogen atom, [H]	84.2
O-H	CS(=O)(=O)c1cocc1C[O] + hydrogen atom, [H]	107.1

CC(=O)COCC(F)(F)F:

bond	radicals formed	bond dissociation enthalpy (kcal/mol)
C-C	methyl radical, [CH3] + O=[C]COCC(F)(F)F	84.9
C-C	acetyl radical, C[C]=O + [CH2]OCC(F)(F)F	79.6
C-O	[CH2]C(C)=O + [O]CC(F)(F)F	78.9
C-O	CC(=O)C[O] + [CH2]C(F)(F)F	83.9
C-C	[CH2]OCC(C)=O + F[C](F)F	94.5
C-F	CC(=O)COC[C](F)F + fluorine atom, [F]	127.1
C-H	[CH2]C(=O)COCC(F)(F)F + hydrogen atom, [H]	96.5
C-H	CC(=O)[CH]OCC(F)(F)F + hydrogen atom, [H]	86.5
C-H	CC(=O)CO[CH]C(F)(F)F + hydrogen atom, [H]	96.7

C#CCC=CC(=C)C=C:

bond	radicals formed	bond dissociation enthalpy (kcal/mol)
C-C	[C]#C + [CH2]C=CC(=C)C=C	105.7
C-C	C#C[CH2] + [CH]=CC(=C)C=C	90.6
C-C	[CH]=CCC#C + C=[C]C=C	104.8
C-C	C#CCC=C[C]=C + vinyl radical, [CH]=C	103.5
C-H	[C]#CCC=CC(=C)C=C + hydrogen atom, [H]	133.4
C-H	C#C[CH]C=CC(=C)C=C + hydrogen atom, [H]	75.4
C-H	C#CC[C]=CC(=C)C=C + hydrogen atom, [H]	109.9
C-H	C#CCC=[C]C(=C)C=C + hydrogen atom, [H]	102.4
C-H	[CH]=C(C=C)C=CCC#C + hydrogen atom, [H]	113.0
C-H	C#CCC=CC(=C)[C]=C + hydrogen atom, [H]	101.0
C-H	[CH]=CC(=C)C=CCC#C + hydrogen atom, [H]	112.0

CN(C)N1CCC(F)C1:

bond	radicals formed	bond dissociation enthalpy (kcal/mol)
C-N	methyl radical, [CH3] + C[N]N1CCC(F)C1	62.3
N-N	C[N]C + FC1CC[N]C1	54.2
C-F	CN(C)N1C[CH]CC1 + fluorine atom, [F]	113.1
C-H	[CH2]N(C)N1CCC(F)C1 + hydrogen atom, [H]	93.0
C-H	CN(C)N1[CH]CC(F)C1 + hydrogen atom, [H]	91.5
C-H	CN(C)N1C[CH]C(F)C1 + hydrogen atom, [H]	99.4
C-H	CN(C)N1CC[C](F)C1 + hydrogen atom, [H]	99.6
C-H	CN(C)N1[CH]C(F)CC1 + hydrogen atom, [H]	90.0

CN(C)C(C#N)CC(F)F:

bond	radicals formed	bond dissociation enthalpy (kcal/mol)
C-N	methyl radical, [CH3] + C[N]C(C#N)CC(F)F	80.6
C-N	C[N]C + N#C[CH]CC(F)F	72.6
C-C	CN(C)[CH]CC(F)F + [C]#N	111.3
C-C	CN(C)[CH]C#N + [CH2]C(F)F	74.0
C-C	[CH2]C(C#N)N(C)C + F[CH]F	95.9
C-F	CN(C)C(C#N)C[CH]F + fluorine atom, [F]	121.1
C-H	[CH2]N(C)C(C#N)CC(F)F + hydrogen atom, [H]	97.3
C-H	CN(C)[C](C#N)CC(F)F + hydrogen atom, [H]	85.0
C-H	CN(C)C(C#N)[CH]C(F)F + hydrogen atom, [H]	102.8
C-H	CN(C)C(C#N)C[C](F)F + hydrogen atom, [H]	102.4